**Conformers (calculated, gas phase, atoms numbered as in the SMILES, hydrogens last, from a machine-learned potential, ±0.004 eV)**

CSC[C@H](O)CC1CC1

conformer	shape	relative energy (eV)
1	C1-S2-C3-C4 -71°; S2-C3-C4-O5 -56°; C3-C4-O5-H16 45°; C3-C4-C6-C7 -178°; C4-C6-C7-C8 152°	0.000
2	C1-S2-C3-C4 -71°; S2-C3-C4-O5 -56°; C3-C4-O5-H16 44°; C3-C4-C6-C7 60°; C4-C6-C7-C8 -93°	0.022
3	C1-S2-C3-C4 -72°; S2-C3-C4-O5 -57°; C3-C4-O5-H16 45°; C3-C4-C6-C7 52°; C4-C6-C7-C8 149°	0.061
4	C1-S2-C3-C4 94°; S2-C3-C4-O5 58°; C3-C4-O5-H16 -57°; C3-C4-C6-C7 -62°; C4-C6-C7-C8 -80°	0.072
5	C1-S2-C3-C4 76°; S2-C3-C4-O5 -168°; C3-C4-O5-H16 -168°; C3-C4-C6-C7 -179°; C4-C6-C7-C8 -87°	0.074

CSC[C@H](O)CF

conformer	shape	relative energy (eV)
1	C1-S2-C3-C4 -74°; S2-C3-C4-O5 -57°; C3-C4-O5-H14 44°; C3-C4-C6-F7 -64°	0.000
2	C1-S2-C3-C4 94°; S2-C3-C4-O5 57°; C3-C4-O5-H14 -50°; C3-C4-C6-F7 -54°	0.023
3	C1-S2-C3-C4 76°; S2-C3-C4-O5 -168°; C3-C4-O5-H14 -74°; C3-C4-C6-F7 65°	0.038
4	C1-S2-C3-C4 -96°; S2-C3-C4-O5 -175°; C3-C4-O5-H14 -72°; C3-C4-C6-F7 60°	0.049
5	C1-S2-C3-C4 101°; S2-C3-C4-O5 -54°; C3-C4-O5-H14 59°; C3-C4-C6-F7 -60°	0.065

CSC[C@H](O)CN(C)C

conformer	shape	relative energy (eV)
1	C1-S2-C3-C4 -83°; S2-C3-C4-O5 64°; C3-C4-O5-H16 -155°; C3-C4-C6-N7 171°; C4-C6-N7-C8 -161°; hydrogen bond O5-H···N7 2.12 Å	0.000
2	C1-S2-C3-C4 77°; S2-C3-C4-O5 -70°; C3-C4-O5-H16 -153°; C3-C4-C6-N7 169°; C4-C6-N7-C8 -162°; hydrogen bond O5-H···N7 2.11 Å	0.007
3	C1-S2-C3-C4 75°; S2-C3-C4-O5 -173°; C3-C4-O5-H16 -152°; C3-C4-C6-N7 167°; C4-C6-N7-C8 -163°; hydrogen bond O5-H···N7 2.11 Å	0.012
4	C1-S2-C3-C4 175°; S2-C3-C4-O5 -175°; C3-C4-O5-H16 -152°; C3-C4-C6-N7 166°; C4-C6-N7-C8 -161°; hydrogen bond O5-H···N7 2.10 Å	0.032
5	C1-S2-C3-C4 -94°; S2-C3-C4-O5 -173°; C3-C4-O5-H16 -152°; C3-C4-C6-N7 167°; C4-C6-N7-C8 -164°; hydrogen bond O5-H···N7 2.11 Å	0.038

CSC[C@H](O)COC(C)=O

conformer	shape	relative energy (eV)
1	C1-S2-C3-C4 -72°; S2-C3-C4-O5 -56°; C3-C4-O5-H17 47°; C3-C4-C6-O7 -172°; C4-C6-O7-C8 80°	0.000
2	C1-S2-C3-C4 -72°; S2-C3-C4-O5 -55°; C3-C4-O5-H17 42°; C3-C4-C6-O7 -70°; C4-C6-O7-C8 100°	0.010
3	C1-S2-C3-C4 -98°; S2-C3-C4-O5 -173°; C3-C4-O5-H17 -144°; C3-C4-C6-O7 58°; C4-C6-O7-C8 90°; hydrogen bond O5-H···O10 2.03 Å	0.015
4	C1-S2-C3-C4 59°; S2-C3-C4-O5 179°; C3-C4-O5-H17 -175°; C3-C4-C6-O7 180°; C4-C6-O7-C8 85°	0.028
5	C1-S2-C3-C4 -72°; S2-C3-C4-O5 -55°; C3-C4-O5-H17 45°; C3-C4-C6-O7 -171°; C4-C6-O7-C8 180°	0.030

CSC[C@H](O)CP(=O)(O)O

conformer	shape	relative energy (eV)
1	C1-S2-C3-C4 -72°; S2-C3-C4-O5 -55°; C3-C4-O5-H17 47°; C3-C4-C6-P7 -178°; C4-C6-P7-O8 61°; hydrogen bond O9-H···O5 1.90 Å	0.000
2	C1-S2-C3-C4 -72°; S2-C3-C4-O5 -54°; C3-C4-O5-H17 45°; C3-C4-C6-P7 179°; C4-C6-P7-O8 173°; hydrogen bond O10-H···O5 1.86 Å	0.016
3	C1-S2-C3-C4 150°; S2-C3-C4-O5 -62°; C3-C4-O5-H17 48°; C3-C4-C6-P7 179°; C4-C6-P7-O8 174°; hydrogen bond O10-H···O5 1.86 Å	0.085
4	C1-S2-C3-C4 93°; S2-C3-C4-O5 55°; C3-C4-O5-H17 -48°; C3-C4-C6-P7 -175°; C4-C6-P7-O8 178°; hydrogen bond O10-H···O5 1.85 Å	0.099
5	C1-S2-C3-C4 149°; S2-C3-C4-O5 -61°; C3-C4-O5-H17 44°; C3-C4-C6-P7 71°; C4-C6-P7-O8 178°; hydrogen bond O9-H···O5 1.80 Å	0.116

CSCC(O)CSC

conformer	shape	relative energy (eV)
1	C1-S2-C3-C4 -73°; S2-C3-C4-O5 -58°; C3-C4-O5-H15 45°; C3-C4-C6-S7 -70°; C4-C6-S7-C8 -77°	0.000
2	C1-S2-C3-C4 70°; S2-C3-C4-O5 53°; C3-C4-O5-H15 -41°; C3-C4-C6-S7 -59°; C4-C6-S7-C8 -83°	0.003
3	C1-S2-C3-C4 -80°; S2-C3-C4-O5 69°; C3-C4-O5-H15 165°; C3-C4-C6-S7 -174°; C4-C6-S7-C8 -70°	0.006
4	C1-S2-C3-C4 -177°; S2-C3-C4-O5 171°; C3-C4-O5-H15 169°; C3-C4-C6-S7 -176°; C4-C6-S7-C8 -75°	0.030
5	C1-S2-C3-C4 97°; S2-C3-C4-O5 173°; C3-C4-O5-H15 167°; C3-C4-C6-S7 -174°; C4-C6-S7-C8 -73°	0.033